Bond dissociation enthalpies, computed (gas phase, 298.15 K, some bonds left out, from a machine-learned potential, ±2 kJ/mol)

CN(C)c1cnc(C2CC2)cn1:

bond  radicals formed                                 bond dissociation enthalpy (kJ/mol)
C-C   CN(C)c1cn[c]cn1 + [CH]1CC1                      468
C-H   CN(C)c1cnc(C2[CH]C2)cn1 + [H] (hydrogen atom)   455
C-H   CN(C)c1cnc(C2CC2)[c]n1 + [H] (hydrogen atom)    446
C-H   CN(C)c1[c]nc(C2CC2)cn1 + [H] (hydrogen atom)    434
C-H   CN(C)c1cnc([C]2CC2)cn1 + [H] (hydrogen atom)    417
C-N   C[N]C + [c]1cnc(C2CC2)cn1                       401
C-H   [CH2]N(C)c1cnc(C2CC2)cn1 + [H] (hydrogen atom)  379
C-N   [CH3] (methyl radical) + C[N]c1cnc(C2CC2)cn1    300

CC(C)C(CN)NC(=O)c1ccccc1:

bond  radicals formed                                      bond dissociation enthalpy (kJ/mol)
C-H   CC(C)C(CN)NC(=O)c1c[c]ccc1 + [H] (hydrogen atom)     476
C-H   CC(C)C(CN)NC(=O)c1cc[c]cc1 + [H] (hydrogen atom)     472
C-H   CC(C)C(CN)NC(=O)c1[c]cccc1 + [H] (hydrogen atom)     470
N-H   CC(C)C(CN)[N]C(=O)c1ccccc1 + [H] (hydrogen atom)     452
C-C   CC(C)C(CN)N[C]=O + [c]1ccccc1 (phenyl radical)       428
C-H   [CH2]C(C)C(CN)NC(=O)c1ccccc1 + [H] (hydrogen atom)   424
N-H   CC(C)C(C[NH])NC(=O)c1ccccc1 + [H] (hydrogen atom)    420
C-N   CC(C)C([NH])CN + O=[C]c1ccccc1                       410
C-N   CC(C)[CH]CN + [NH]C(=O)c1ccccc1                      407
C-H   C[C](C)C(CN)NC(=O)c1ccccc1 + [H] (hydrogen atom)     407
C-H   CC(C)[C](CN)NC(=O)c1ccccc1 + [H] (hydrogen atom)     391
C-H   CC(C)C([CH]N)NC(=O)c1ccccc1 + [H] (hydrogen atom)    385
C-C   [CH3] (methyl radical) + C[CH]C(CN)NC(=O)c1ccccc1    368
C-N   [CH2]C(NC(=O)c1ccccc1)C(C)C + [NH2] (amino radical)  367
C-C   C[CH]C (isopropyl radical) + NC[CH]NC(=O)c1ccccc1    336
C-C   CC(C)[CH]NC(=O)c1ccccc1 + [CH2]N                     325

CCCOCNC(C)=O:

bond  radicals formed                           bond dissociation enthalpy (kJ/mol)
N-H   CCCOC[N]C(C)=O + [H] (hydrogen atom)      448
C-H   [CH2]CCOCNC(C)=O + [H] (hydrogen atom)    418
C-H   [CH2]C(=O)NCOCCC + [H] (hydrogen atom)    413
C-H   C[CH]COCNC(C)=O + [H] (hydrogen atom)     412
C-H   CC[CH]OCNC(C)=O + [H] (hydrogen atom)     402
C-N   CCCOC[NH] + C[C]=O (acetyl radical)       399
C-N   [CH2]OCCC + CC([NH])=O                    394
C-H   CCCO[CH]NC(C)=O + [H] (hydrogen atom)     389
C-C   [CH3] (methyl radical) + [CH2]COCNC(C)=O  371
C-C   CCCOCN[C]=O + [CH3] (methyl radical)      363
C-C   [CH2]C (ethyl radical) + [CH2]OCNC(C)=O   362
C-O   [CH2]CC + CC(=O)NC[O]                     357
C-O   CCC[O] + [CH2]NC(C)=O                     340

CS(=O)(=O)c1ccc2ccc(C(F)(F)F)cc2n1:

bond  radicals formed                                               bond dissociation enthalpy (kJ/mol)
C-F   CS(=O)(=O)c1ccc2ccc([C](F)F)cc2n1 + [F] (fluorine atom)       491
C-H   CS(=O)(=O)c1ccc2ccc(C(F)(F)F)[c]c2n1 + [H] (hydrogen atom)    488
C-H   CS(=O)(=O)c1[c]cc2ccc(C(F)(F)F)cc2n1 + [H] (hydrogen atom)    485
C-H   CS(=O)(=O)c1ccc2c[c]c(C(F)(F)F)cc2n1 + [H] (hydrogen atom)    480
C-H   CS(=O)(=O)c1ccc2[c]cc(C(F)(F)F)cc2n1 + [H] (hydrogen atom)    476
C-H   CS(=O)(=O)c1c[c]c2ccc(C(F)(F)F)cc2n1 + [H] (hydrogen atom)    473
C-C   CS(=O)(=O)c1ccc2cc[c]cc2n1 + F[C](F)F                         459
C-H   [CH2]S(=O)(=O)c1ccc2ccc(C(F)(F)F)cc2n1 + [H] (hydrogen atom)  439
C-S   C[S](=O)=O + FC(F)(F)c1ccc2cc[c]nc2c1                         314
C-S   [CH3] (methyl radical) + O=[S](=O)c1ccc2ccc(C(F)(F)F)cc2n1    306

O=[N+]([O-])c1c(OC(F)(F)F)cccc1C(O)N1CCCCC1:

bond  radicals formed                                                        bond dissociation enthalpy (kJ/mol)
C-F   O=[N+]([O-])c1c(O[C](F)F)cccc1C(O)N1CCCCC1 + [F] (fluorine atom)       531
C-H   O=[N+]([O-])c1c(C(O)N2CCCCC2)[c]ccc1OC(F)(F)F + [H] (hydrogen atom)    479
C-H   O=[N+]([O-])c1c(OC(F)(F)F)[c]ccc1C(O)N1CCCCC1 + [H] (hydrogen atom)    479
C-H   O=[N+]([O-])c1c(OC(F)(F)F)c[c]cc1C(O)N1CCCCC1 + [H] (hydrogen atom)    474
C-O   O=[N+]([O-])c1[c]cccc1C(O)N1CCCCC1 + [O]C(F)(F)F                       451
O-H   [O]C(c1cccc(OC(F)(F)F)c1[N+](=O)[O-])N1CCCCC1 + [H] (hydrogen atom)    435
C-C   O=[N+]([O-])c1[c]cccc1OC(F)(F)F + O[CH]N1CCCCC1                        434
C-H   O=[N+]([O-])c1c(OC(F)(F)F)cccc1C(O)N1C[CH]CCC1 + [H] (hydrogen atom)   419
C-H   O=[N+]([O-])c1c(OC(F)(F)F)cccc1C(O)N1CC[CH]CC1 + [H] (hydrogen atom)   416
C-H   O=[N+]([O-])c1c(OC(F)(F)F)cccc1C(O)N1[CH]CCCC1 + [H] (hydrogen atom)   383
C-O   O=[N+]([O-])c1c([CH]N2CCCCC2)cccc1OC(F)(F)F + [OH] (hydroxyl radical)  351
C-H   O=[N+]([O-])c1c(OC(F)(F)F)cccc1[C](O)N1CCCCC1 + [H] (hydrogen atom)    350
C-O   [O]c1cccc(C(O)N2CCCCC2)c1[N+](=O)[O-] + F[C](F)F                       335
C-N   O=[N+]([O-])c1c([CH]O)cccc1OC(F)(F)F + C1CC[N]CC1                      300

CC(=O)OC(CF)=NO:

bond  radicals formed                             bond dissociation enthalpy (kJ/mol)
C-C   CC(=O)O[C]=NO + [CH2]F                      423
C-H   [CH2]C(=O)OC(CF)=NO + [H] (hydrogen atom)   413
C-F   [CH2]C(=NO)OC(C)=O + [F] (fluorine atom)    406
C-C   [CH3] (methyl radical) + O=[C]OC(CF)=NO     406
C-O   CC([O])=O + ON=[C]CF                        397
C-H   CC(=O)OC([CH]F)=NO + [H] (hydrogen atom)    372
O-H   CC(=O)OC(CF)=N[O] + [H] (hydrogen atom)     365
C-O   C[C]=O (acetyl radical) + [O]C(CF)=NO       280
N-O   CC(=O)OC(=[N])CF + [OH] (hydroxyl radical)  274

C=CCCCC(Br)Br:

bond  radicals formed                           bond dissociation enthalpy (kJ/mol)
C-H   [CH]=CCCCC(Br)Br + [H] (hydrogen atom)    467
C-H   C=[C]CCCC(Br)Br + [H] (hydrogen atom)     451
C-C   [CH]=C (vinyl radical) + [CH2]CCC(Br)Br   420
C-H   C=CC[CH]CC(Br)Br + [H] (hydrogen atom)    415
C-H   C=CCC[CH]C(Br)Br + [H] (hydrogen atom)    408
C-H   C=CCCC[C](Br)Br + [H] (hydrogen atom)     401
C-C   [CH2]CCC=C + Br[CH]Br                     375
C-C   [CH2]CC=C + [CH2]C(Br)Br                  374
C-H   C=C[CH]CCC(Br)Br + [H] (hydrogen atom)    358
C-C   [CH2]C=C (allyl radical) + [CH2]CC(Br)Br  316
C-Br  C=CCCC[CH]Br + [Br] (bromine atom)        276

O=C(NC1CCC2CCCCC2C1)c1n[nH]cc1[N+](=O)[O-]:

bond  radicals formed                                                      bond dissociation enthalpy (kJ/mol)
C-H   O=C(NC1CCC2CCCCC2C1)c1n[nH][c]c1[N+](=O)[O-] + [H] (hydrogen atom)   497
N-H   O=C(NC1CCC2CCCCC2C1)C1=N[N]C=C1[N+](=O)[O-] + [H] (hydrogen atom)    463
N-H   O=C([N]C1CCC2CCCCC2C1)c1n[nH]cc1[N+](=O)[O-] + [H] (hydrogen atom)   463
C-C   O=[C]NC1CCC2CCCCC2C1 + O=[N+]([O-])c1[c]n[nH]c1                      429
C-N   O=[C]c1n[nH]cc1[N+](=O)[O-] + [NH]C1CCC2CCCCC2C1                     425
C-H   O=C(NC1CCC2CCC[CH]C2C1)c1n[nH]cc1[N+](=O)[O-] + [H] (hydrogen atom)  418
C-H   O=C(NC1C[CH]C2CCCCC2C1)c1n[nH]cc1[N+](=O)[O-] + [H] (hydrogen atom)  418
C-H   O=C(NC1CCC2[CH]CCCC2C1)c1n[nH]cc1[N+](=O)[O-] + [H] (hydrogen atom)  415
C-H   O=C(NC1[CH]C2CCCCC2CC1)c1n[nH]cc1[N+](=O)[O-] + [H] (hydrogen atom)  413
C-H   O=C(NC1[CH]CC2CCCCC2C1)c1n[nH]cc1[N+](=O)[O-] + [H] (hydrogen atom)  410
C-H   O=C(NC1CCC2CC[CH]CC2C1)c1n[nH]cc1[N+](=O)[O-] + [H] (hydrogen atom)  409
C-H   O=C(NC1CCC2C[CH]CCC2C1)c1n[nH]cc1[N+](=O)[O-] + [H] (hydrogen atom)  407
C-N   [NH]C(=O)c1n[nH]cc1[N+](=O)[O-] + [CH]1CCC2CCCCC2C1                  407
C-H   O=C(NC1CC[C]2CCCCC2C1)c1n[nH]cc1[N+](=O)[O-] + [H] (hydrogen atom)   405
C-H   O=C(NC1CCC2CCCC[C]2C1)c1n[nH]cc1[N+](=O)[O-] + [H] (hydrogen atom)   403
C-H   O=C(N[C]1CCC2CCCCC2C1)c1n[nH]cc1[N+](=O)[O-] + [H] (hydrogen atom)   384